**Calculated electron affinities of radicals (isolated molecules, 298.15 K, machine-learned potential, ±0.02 eV)**

radical	anion	electron affinity (eV)
COC(=O)C=NOC(=O)[CH]CCO	COC(=O)C=NOC(=O)[CH-]CCO	2.535
COC(=O)C=NOC(=O)CCC[O]	COC(=O)C=NOC(=O)CCC[O-]	2.244
O=C([N]CF)OCCO	O=C([N-]CF)OCCO	3.495
[O]CCOC(=O)NCF	O=C(NCF)OCC[O-]	2.394
C=CN(CCO)C([O])=O	C=CN(CCO)C(=O)[O-]	4.150